Computed reaction enthalpies from bond strengths (gas phase, 298.15 K, bond dissociation enthalpies in kJ/mol, machine-learned potential, ±1.8 kJ/mol)

NC(C(=O)O)c1ccc(Cl)cc1 + OO (hydrogen peroxide) -> NC(O)c1ccc(Cl)cc1 + O=C(O)O: ΔH -293 kJ/mol
  broken: C-C in NC(C(=O)O)c1ccc(Cl)cc1 301, O-O in OO (hydrogen peroxide) 210
  formed: C-O in NC(O)c1ccc(Cl)cc1 339, C-O in O=C(O)O 465

NC(CO)C(=O)O + N (ammonia) -> NCC(N)C(=O)O + O (water): ΔH -14 kJ/mol
  broken: C-O in NC(CO)C(=O)O 407, N-H in N (ammonia) 449
  formed: C-N in NCC(N)C(=O)O 374, O-H in O (water) 496

NC(Cl)C(=O)O + S (hydrogen sulfide) -> NC(Cl)C(=O)S + O (water): ΔH 28 kJ/mol
  broken: C-O in NC(Cl)C(=O)O 460, S-H in S (hydrogen sulfide) 380
  formed: C-S in NC(Cl)C(=O)S 316, O-H in O (water) 496

NC(F)C(=O)O + S (hydrogen sulfide) -> O=C(O)S + NCF: ΔH 6 kJ/mol
  broken: C-C in NC(F)C(=O)O 370, S-H in S (hydrogen sulfide) 380
  formed: C-S in O=C(O)S 327, C-H in NCF 417

NC(N)C(=O)O + N (ammonia) -> NC(=O)C(N)N + O (water): ΔH -13 kJ/mol
  broken: C-O in NC(N)C(=O)O 459, N-H in N (ammonia) 449
  formed: C-N in NC(=O)C(N)N 425, O-H in O (water) 496